Enthalpies of isomers, calculated (gas phase, 298.15 K, from a machine-learned potential, ±0.3 kcal/mol):

C3H10O2Si2

| isomer | relative enthalpy (kcal/mol) |
| --- | --- |
| [SiH3][SiH2]OC[C@H]1CO1 | 29.2 |
| O=C(O)CC[SiH2][SiH3] | 0.0 |
| O=C(O)[C@H]([SiH3])C[SiH3] | 2.0 |

C8H11ClF3NO

| isomer | relative enthalpy (kcal/mol) |
| --- | --- |
| ON[C@H]1CCC[C@@H]1/C(=C\Cl)C(F)(F)F | 0.0 |
| ON[C@H]1CCC[C@H]1/C(=C\Cl)C(F)(F)F | 1.5 |
| ON[C@H]1CCC[C@H]1/C(=C/Cl)C(F)(F)F | 2.9 |
| ON[C@H]1CCC[C@@H]1/C(=C/Cl)C(F)(F)F | 3.0 |